Calculated positions (Å) and forces (eV/Å, ±0.009), one bond to hydrogen stretched or pressed. Atoms in the order of the SMILES, hydrogens last

molecule                         bond     relaxed length (Å)  length (Å)  force on H, away from its neighbour (eV/Å)  energy above the relaxed shape (eV)
COC(=O)[C@@H](C=O)/C=C/CC(C)=O   C10–H21  1.08                1.31        -3.92                                       0.53
C=C[C@@H](CCl)C[C@@H](C=C)C(C)C  C9–H24   1.08                1.40        -4.75                                       1.04
C=CCCSCN(C)C                     C3–H14   1.09                1.42        -4.33                                       0.97
CC(=O)OC[C@@H](O)OC(C)=O         C1–H14   1.09                0.96        6.46                                        0.37
C=CO[C@@H](/C=C\S)OC(C)=O        C4–H15   1.09                1.01        3.72                                        0.15
COc1ccc([C@@](C)(O)OC)cc1        C11–H24  1.09                0.96        6.48                                        0.37
C#CCCOC(=O)/C=C\F                C4–H15   1.09                1.41        -4.59                                       1.01

COC(=O)[C@@H](C=O)/C=C/CC(C)=O:

atom  x (Å)  y (Å)  z (Å)  Fx (eV/Å)  Fy (eV/Å)  Fz (eV/Å)
C1    -1.89  1.49   3.48   -0.01      -0.04      0.00
O2    -0.65  1.17   2.85   -0.02      0.01       0.01
C3    -0.74  0.26   1.87   0.02       0.00       -0.02
O4    -1.77  -0.22  1.48   -0.01      0.00       0.01
C5    0.63   -0.09  1.34   0.01       0.00       0.02
C6    1.30   -1.08  2.29   -0.02      -0.01      -0.01
O7    0.75   -1.60  3.23   0.01       0.01       0.00
C8    0.56   -0.71  -0.02  0.00       0.04       0.02
C9    1.33   -0.32  -1.05  -0.17      -0.24      0.00
C10   1.24   -0.91  -2.42  -1.92      -2.71      0.08
C11   0.65   0.13   -3.36  -0.21      -0.12      -0.04
C12   -0.85  0.20   -3.42  -0.02      0.01       0.01
O13   1.36   0.88   -3.99  0.05       -0.07      0.06
H14   -2.33  0.59   3.92   0.02       0.02       -0.01
H15   -2.58  1.91   2.75   0.00       0.00       0.00
H16   -1.65  2.21   4.25   0.00       0.01       0.01
H17   1.26   0.80   1.32   0.00       0.01       0.01
H18   2.34   -1.33  2.03   0.01       0.00       0.00
H19   -0.15  -1.51  -0.14  0.01       0.00       -0.01
H20   2.02   0.50   -0.92  0.03       0.02       -0.04
H21   0.49   -1.98  -2.40  2.26       3.20       -0.07
H22   2.23   -1.16  -2.79  -0.07      -0.16      -0.01
H23   -1.23  -0.70  -3.91  0.02       0.02       0.01
H24   -1.27  0.22   -2.41  0.01       -0.01      -0.02
H25   -1.17  1.07   -3.98  0.00       0.01       0.00

C=C[C@@H](CCl)C[C@@H](C=C)C(C)C:

atom  x (Å)  y (Å)  z (Å)  Fx (eV/Å)  Fy (eV/Å)  Fz (eV/Å)
C1    -0.65  1.02   3.13   0.01       0.00       0.01
C2    -1.12  0.06   2.34   0.00       0.00       0.00
C3    -0.28  -0.98  1.66   0.02       0.00       -0.02
C4    -0.64  -2.34  2.26   0.00       -0.01      0.01
Cl5   0.43   -3.65  1.67   -0.01      0.01       0.00
C6    -0.47  -0.96  0.15   0.00       0.00       0.05
C7    0.02   0.34   -0.50  -0.01      0.07       0.02
C8    1.51   0.46   -0.36  0.43       -0.05      0.00
C9    2.13   1.47   0.23   4.07       0.00       0.22
C10   -0.45  0.45   -1.97  0.03       0.03       -0.01
C11   0.11   -0.64  -2.88  -0.01      0.01       -0.03
C12   -0.13  1.83   -2.54  -0.01      0.00       0.04
H13   -1.30  1.74   3.60   0.00       0.00       0.00
H14   0.41   1.10   3.33   0.00       0.00       0.00
H15   -2.19  0.00   2.15   -0.01      0.00       0.00
H16   0.77   -0.78  1.90   0.00       0.00       0.00
H17   -0.54  -2.33  3.34   0.00       0.00       0.00
H18   -1.66  -2.62  1.99   0.00       0.00       0.00
H19   0.06   -1.81  -0.29  0.00       0.00       -0.01
H20   -1.53  -1.10  -0.08  0.00       0.01       -0.01
H21   -0.43  1.18   0.03   -0.02      0.00       0.01
H22   2.10   -0.36  -0.77  -0.02      0.00       0.00
H23   1.58   2.30   0.66   0.28       0.09       0.06
H24   3.53   1.51   0.33   -4.74      -0.13      -0.33
H25   -1.54  0.34   -1.94  -0.01      -0.01      0.01
H26   -0.13  -1.64  -2.52  0.00       -0.01      0.01
H27   -0.30  -0.54  -3.88  0.01       0.00       0.02
H28   1.19   -0.56  -2.96  0.01       0.00       0.01
H29   -0.56  1.94   -3.54  -0.01      0.00       -0.02
H30   -0.54  2.62   -1.91  0.00       -0.01      -0.01
H31   0.94   1.97   -2.61  0.02       0.00       0.00

C=CCCSCN(C)C:

atom  x (Å)  y (Å)  z (Å)  Fx (eV/Å)  Fy (eV/Å)  Fz (eV/Å)
C1    3.31   1.39   2.27   -0.01      0.07       -0.04
C2    2.38   0.62   1.69   -0.09      -0.22      -0.34
C3    1.37   1.11   0.71   0.33       -1.78      -2.72
C4    -0.05  0.93   1.24   0.12       -0.23      -0.37
S5    -1.35  1.54   0.14   -0.01      0.00       -0.03
C6    -1.12  0.44   -1.27  -0.02      0.01       -0.04
N7    -1.18  -0.96  -0.93  0.01       -0.01      -0.01
C8    -0.72  -1.76  -2.06  0.01       0.01       0.02
C9    -2.51  -1.37  -0.53  -0.01      0.00       -0.02
H10   3.39   2.44   2.03   0.02       0.02       -0.02
H11   4.01   0.98   2.98   -0.02      -0.01      0.03
H12   2.32   -0.43  1.95   -0.01      0.02       0.01
H13   1.54   2.17   0.48   0.03       -0.15      -0.26
H14   1.50   0.39   -0.51  -0.36      2.20       3.71
H15   -0.19  1.48   2.16   0.08       0.05       0.02
H16   -0.25  -0.13  1.44   0.00       0.01       0.01
H17   -0.16  0.64   -1.74  -0.04      0.00       0.02
H18   -1.91  0.74   -1.99  -0.01      0.00       0.01
H19   0.30   -1.48  -2.33  0.00       0.00       0.01
H20   -0.72  -2.82  -1.78  0.00       0.00       0.00
H21   -1.36  -1.64  -2.95  -0.01      0.00       -0.01
H22   -2.84  -0.77  0.31   0.00       0.00       0.00
H23   -2.49  -2.42  -0.24  0.00       0.00       0.00
H24   -3.24  -1.25  -1.35  0.00       0.00       0.02

CC(=O)OC[C@@H](O)OC(C)=O:

atom  x (Å)  y (Å)  z (Å)  Fx (eV/Å)  Fy (eV/Å)  Fz (eV/Å)
C1    -2.84  1.91   -0.51  5.36       2.65       -1.37
C2    -1.81  1.51   0.50   0.10       0.09       -0.03
O3    -1.20  2.26   1.21   0.01       -0.01      0.02
O4    -1.66  0.17   0.53   -0.02      0.00       -0.01
C5    -0.72  -0.32  1.49   0.02       0.01       0.00
C6    0.70   -0.19  1.00   0.01       -0.04      0.02
O7    1.52   -0.68  2.00   -0.04      0.00       -0.02
O8    0.79   -0.99  -0.20  -0.02      0.01       0.01
C9    1.98   -0.93  -0.80  0.03       0.00       0.00
C10   2.01   -1.75  -2.06  0.00       0.01       0.03
O11   2.92   -0.30  -0.36  -0.01      -0.01      -0.01
H12   -2.54  1.55   -1.49  0.10       0.05       -0.02
H13   -2.95  2.99   -0.52  0.09       0.01       -0.02
H14   -3.68  1.49   -0.30  -5.65      -2.78      1.43
H15   -0.96  -1.37  1.64   0.00       -0.01      0.01
H16   -0.82  0.23   2.43   0.00       0.00       0.00
H17   0.95   0.83   0.73   0.00       0.01       0.00
H18   2.42   -0.47  1.74   0.02       0.00       0.00
H19   2.97   -1.64  -2.54  0.01       0.00       -0.01
H20   1.84   -2.80  -1.80  -0.01      -0.01      0.00
H21   1.21   -1.44  -2.72  -0.02      0.01       -0.01

C=CO[C@@H](/C=C\S)OC(C)=O:

atom  x (Å)  y (Å)  z (Å)  Fx (eV/Å)  Fy (eV/Å)  Fz (eV/Å)
C1    1.78   -1.96  -0.01  -0.03      0.01       -0.01
C2    0.61   -2.43  -0.44  0.02       0.04       0.00
O3    -0.51  -1.74  -0.80  -0.06      -0.11      -0.01
C4    -0.45  -0.35  -0.70  -3.03      -1.19      1.18
C5    -1.61  0.20   -1.45  -0.07      -0.02      0.01
C6    -1.62  1.36   -2.11  0.03       -0.01      0.02
S7    -0.36  2.57   -2.27  -0.01      0.01       -0.02
O8    -0.57  -0.03  0.71   -0.06      0.01       0.10
C9    0.31   0.83   1.24   -0.03      -0.03      -0.03
C10   0.12   0.94   2.72   -0.01      0.02       0.02
O11   1.15   1.43   0.60   0.00       -0.02      -0.03
H12   2.56   -2.67  0.20   0.02       -0.01      0.01
H13   1.99   -0.91  0.12   -0.01      0.00       -0.01
H14   0.43   -3.49  -0.56  0.00       -0.01      0.00
H15   0.43   0.01   -1.03  3.26       1.32       -1.22
H16   -2.50  -0.42  -1.45  -0.01      0.00       0.00
H17   -2.51  1.64   -2.65  -0.02      0.01       -0.01
H18   0.44   2.14   -1.29  0.01       -0.02      0.01
H19   -0.93  1.09   2.95   0.00       0.00       0.00
H20   0.73   1.75   3.10   0.00       0.00       0.00
H21   0.43   0.00   3.18   0.00       -0.01      0.00

COc1ccc([C@@](C)(O)OC)cc1:

atom  x (Å)  y (Å)  z (Å)  Fx (eV/Å)  Fy (eV/Å)  Fz (eV/Å)
C1    1.64   -2.97  2.91   0.00       0.03       0.00
O2    0.90   -1.76  3.02   0.02       -0.02      0.00
C3    0.65   -1.09  1.86   0.01       -0.01      -0.03
C4    1.04   -1.52  0.60   0.01       -0.02      0.01
C5    0.71   -0.76  -0.52  -0.02      0.03       0.00
C6    0.00   0.43   -0.40  0.01       -0.02      0.00
C7    -0.34  1.29   -1.59  -0.03      0.04       -0.01
C8    0.49   2.56   -1.63  0.02       0.02       0.00
O9    -0.13  0.52   -2.75  -0.01      0.02       -0.03
O10   -1.68  1.74   -1.54  0.15       0.00       0.00
C11   -2.65  0.71   -1.52  5.45       -2.90      -0.15
C12   -0.38  0.85   0.88   0.01       0.00       0.00
C13   -0.07  0.10   2.00   -0.02      0.02       0.02
H14   1.10   -3.70  2.30   -0.01      -0.01      -0.01
H15   1.75   -3.34  3.92   0.00       0.00       0.01
H16   2.62   -2.79  2.48   -0.01      0.00       0.00
H17   1.59   -2.44  0.47   -0.01      0.01       0.00
H18   1.01   -1.10  -1.50  0.00       0.00       0.00
H19   0.32   3.15   -0.73  0.00       -0.01      0.00
H20   1.55   2.30   -1.69  -0.01      0.00       0.00
H21   0.21   3.16   -2.49  0.00       0.00       0.01
H22   -0.26  1.11   -3.50  0.01       -0.02      0.03
H23   -2.58  0.09   -2.41  0.09       -0.06      0.02
H24   -3.50  1.15   -1.50  -5.75      2.98       0.12
H25   -2.55  0.08   -0.64  0.08       -0.06      0.00
H26   -0.94  1.76   0.99   0.00       0.00       0.00
H27   -0.37  0.41   2.99   0.01       0.00       0.00

C#CCCOC(=O)/C=C\F:

atom  x (Å)  y (Å)  z (Å)  Fx (eV/Å)  Fy (eV/Å)  Fz (eV/Å)
C1    -3.65  1.62   -1.22  0.09       -0.07      0.06
C2    -2.75  1.09   -0.63  -0.09      0.04       -0.05
C3    -1.61  0.47   0.05   0.10       0.37       0.02
C4    -0.32  0.74   -0.72  0.72       3.65       -0.14
O5    0.81   0.25   0.01   -0.18      0.33       -0.06
C6    1.05   -1.06  -0.11  0.06       -0.02      -0.01
O7    0.38   -1.81  -0.78  -0.05      -0.04      -0.04
C8    2.22   -1.52  0.66   -0.01      0.01       0.00
C9    3.00   -0.82  1.48   -0.01      0.00       -0.01
F10   2.84   0.46   1.75   0.00       0.00       0.00
H11   -4.46  2.08   -1.72  -0.02      0.01       -0.01
H12   -1.76  -0.61  0.12   0.06       -0.03      -0.04
H13   -1.52  0.87   1.06   -0.01      -0.02      -0.02
H14   -0.36  0.28   -1.70  0.08       0.28       -0.06
H15   -0.10  2.13   -0.84  -0.74      -4.51      0.37
H16   2.46   -2.57  0.53   0.00       0.00       0.00
H17   3.83   -1.25  2.01   0.00       0.00       0.00